A relaxed molecule, calculated positions (Å). Atoms in the order of the SMILES, hydrogens last

# COC[C@H](O)OC(C)=O

atom  x (Å)   y (Å)   z (Å)
C1    1.777   0.038   -2.689
O2    0.766   0.320   -1.749
C3    1.306   0.583   -0.480
C4    0.172   0.854   0.471
O5    0.709   1.302   1.664
O6    -0.533  -0.390  0.646
C7    -1.641  -0.293  1.394
C8    -2.362  -1.602  1.485
O9    -1.990  0.735   1.928
H10   1.290   -0.144  -3.642
H11   2.467   0.880   -2.789
H12   2.347   -0.850  -2.399
H13   1.952   1.466   -0.499
H14   1.888   -0.267  -0.109
H15   -0.538  1.565   0.046
H16   -0.037  1.574   2.209
H17   -3.284  -1.469  2.039
H18   -2.567  -1.977  0.485
H19   -1.725  -2.327  1.987